Conformers, calculated (isolated molecules, atoms numbered as in the SMILES, hydrogens last, ±0.004 eV):

**CC(=O)[C@@]1(S)CCN[C@H](C(N)=O)[C@@H]1OC(=O)c1cnc(N)c(N)c1**

conformer: shape, relative energy (eV)
1: C1-C2-C4-S5 -78°; C2-C4-S5-H28 -59°; N8-C9-C10-N11 -151°; C9-C10-N11-H35 180°; C9-C13-O14-C15 123°; C2 on C4 axial; S5 on C4 equatorial; C10 on C9 equatorial; O14 on C13 axial; hydrogen bond N11-H···O16 2.15 Å, 0.000
2: C1-C2-C4-S5 76°; C2-C4-S5-H28 -87°; N8-C9-C10-N11 18°; C9-C10-N11-H35 6°; C9-C13-O14-C15 137°; C2 on C4 axial; S5 on C4 equatorial; C10 on C9 equatorial; O14 on C13 axial, 0.005
3: C1-C2-C4-S5 77°; C2-C4-S5-H28 -86°; N8-C9-C10-N11 -16°; C9-C10-N11-H35 -15°; C9-C13-O14-C15 134°; C2 on C4 axial; S5 on C4 equatorial; C10 on C9 equatorial; O14 on C13 axial, 0.025
4: C1-C2-C4-S5 -72°; C2-C4-S5-H28 -73°; N8-C9-C10-N11 22°; C9-C10-N11-H35 6°; C9-C13-O14-C15 136°; C2 on C4 axial; S5 on C4 equatorial; C10 on C9 equatorial; O14 on C13 axial, 0.038
5: C1-C2-C4-S5 -76°; C2-C4-S5-H28 -59°; N8-C9-C10-N11 149°; C9-C10-N11-H35 164°; C9-C13-O14-C15 101°; C2 on C4 axial; S5 on C4 equatorial; C10 on C9 equatorial; O14 on C13 axial, 0.046

**CC(=O)[C@@]1(S)CCN[C@H](C(N)=O)[C@H]1OC(=O)c1cnc(N)c(N)c1**

1: C1-C2-C4-S5 64°; C2-C4-S5-H28 69°; N8-C9-C10-N11 20°; C9-C10-N11-H35 177°; C9-C13-O14-C15 50°; C2 on C4 equatorial; S5 on C4 axial; C10 on C9 axial; O14 on C13 axial; hydrogen bond N8-H···O16 2.10 Å, 0.000
2: C1-C2-C4-S5 -89°; C2-C4-S5-H28 -54°; N8-C9-C10-N11 171°; C9-C10-N11-H35 -172°; C9-C13-O14-C15 -84°; C2 on C4 equatorial; S5 on C4 axial; C10 on C9 axial; O14 on C13 axial, 0.019
3: C1-C2-C4-S5 -85°; C2-C4-S5-H28 -52°; N8-C9-C10-N11 176°; C9-C10-N11-H35 1°; C9-C13-O14-C15 -133°, 0.074
4: C1-C2-C4-S5 40°; C2-C4-S5-H28 162°; N8-C9-C10-N11 9°; C9-C10-N11-H35 -22°; C9-C13-O14-C15 -143°, 0.131
5: C1-C2-C4-S5 -50°; C2-C4-S5-H28 -70°; N8-C9-C10-N11 162°; C9-C10-N11-H35 173°; C9-C13-O14-C15 -76°; hydrogen bond N8-H···O3 2.27 Å; hydrogen bond N11-H···O16 1.95 Å, 0.162

**CC(=O)[C@@]1(SCO)C[C@@H](Cl)[C@H](CO)[C@](C)(N(C)C)C1**

1: C1-C2-C4-S5 -82°; C2-C4-S5-C6 -70°; C4-S5-C6-O7 -80°; S5-C6-O7-H25 -57°; C9-C11-C12-O13 -71°; hydrogen bond O13-H···N16 2.05 Å, 0.000
2: C1-C2-C4-S5 -75°; C2-C4-S5-C6 -44°; C4-S5-C6-O7 87°; S5-C6-O7-H25 57°; C9-C11-C12-O13 163°; C2 on C4 axial; S5 on C4 equatorial; Cl10 on C9 axial; C12 on C11 axial; C15 on C14 axial; N16 on C14 equatorial; hydrogen bond O13-H···N16 1.93 Å, 0.095
3: C1-C2-C4-S5 76°; C2-C4-S5-C6 64°; C4-S5-C6-O7 88°; S5-C6-O7-H25 -174°; C9-C11-C12-O13 -72°; hydrogen bond O13-H···N16 2.07 Å, 0.161
4: C1-C2-C4-S5 -80°; C2-C4-S5-C6 171°; C4-S5-C6-O7 -81°; S5-C6-O7-H25 -52°; C9-C11-C12-O13 164°; C2 on C4 axial; S5 on C4 equatorial; Cl10 on C9 axial; C12 on C11 axial; C15 on C14 axial; N16 on C14 equatorial; hydrogen bond O13-H···N16 1.91 Å, 0.175
5: C1-C2-C4-S5 76°; C2-C4-S5-C6 58°; C4-S5-C6-O7 83°; S5-C6-O7-H25 53°; C9-C11-C12-O13 107°; C2 on C4 equatorial; S5 on C4 axial; Cl10 on C9 equatorial; C12 on C11 equatorial; C15 on C14 equatorial; N16 on C14 axial, 0.220

**CC(=O)[C@@]1(SCO)C[C@H](Cl)[C@@H](CO)[C@@](C)(N(C)C)C1**

1: C1-C2-C4-S5 -97°; C2-C4-S5-C6 -64°; C4-S5-C6-O7 87°; S5-C6-O7-H25 -73°; C9-C11-C12-O13 -111°; C2 on C4 axial; S5 on C4 equatorial; Cl10 on C9 equatorial; C12 on C11 equatorial; C15 on C14 equatorial; N16 on C14 axial; hydrogen bond O7-H···O3 1.94 Å, 0.000
2: C1-C2-C4-S5 -94°; C2-C4-S5-C6 -67°; C4-S5-C6-O7 -77°; S5-C6-O7-H25 -55°; C9-C11-C12-O13 -109°; C2 on C4 axial; S5 on C4 equatorial; Cl10 on C9 equatorial; C12 on C11 equatorial; C15 on C14 equatorial; N16 on C14 axial, 0.061
3: C1-C2-C4-S5 62°; C2-C4-S5-C6 64°; C4-S5-C6-O7 -74°; S5-C6-O7-H25 79°; C9-C11-C12-O13 -108°; C2 on C4 axial; S5 on C4 equatorial; Cl10 on C9 equatorial; C12 on C11 equatorial; C15 on C14 equatorial; N16 on C14 axial; hydrogen bond O7-H···O3 2.17 Å, 0.093
4: C1-C2-C4-S5 66°; C2-C4-S5-C6 -109°; C4-S5-C6-O7 71°; S5-C6-O7-H25 54°; C9-C11-C12-O13 28°; C2 on C4 axial; S5 on C4 equatorial; Cl10 on C9 equatorial; C12 on C11 equatorial; C15 on C14 equatorial; N16 on C14 axial, 0.144
5: C1-C2-C4-S5 61°; C2-C4-S5-C6 66°; C4-S5-C6-O7 94°; S5-C6-O7-H25 -66°; C9-C11-C12-O13 -110°; C2 on C4 axial; S5 on C4 equatorial; Cl10 on C9 equatorial; C12 on C11 equatorial; C15 on C14 equatorial; N16 on C14 axial, 0.164